Bonds broken and formed (computed, isolated molecules, 298.15 K, bond dissociation enthalpies in kcal/mol, machine-learned potential, ±0.5 kcal/mol)

CSC(=O)CC#N + Cl (hydrogen chloride) -> N#CCC(=O)SCCl + [H][H] (hydrogen); broken C-H in CSC(=O)CC#N 96.3, Cl-H in Cl (hydrogen chloride) 103.0; formed C-Cl in N#CCC(=O)SCCl 75.4, H-H in [H][H] (hydrogen) 104.1; ΔH 199.3 - 179.5 = 19.8 kcal/mol